**Geometry, computed (isolated molecules, Å, at the energy minimum)**

22
C7H12N2O
H 1.4912 -1.1215 0.7901
C -1.1456 -0.3647 -0.4272
C -0.4087 0.8877 -0.1182
H 2.3865 -0.3402 -1.2528
H 1.0326 -0.8997 -2.2022
C 0.9425 -1.4325 -0.0954
H -0.4572 1.4283 3.1751
C -0.5826 -1.5526 0.2911
H -1.7495 1.1880 2.0195
C 1.3018 -0.4376 -1.2506
O 1.3346 1.2766 1.4603
H 1.3287 -2.4106 -0.3808
N -0.7762 1.1526 2.2650
H 0.1999 1.2336 -2.1595
H -2.3149 1.2063 -0.9501
C 0.6497 0.9962 -1.1952
H -1.1389 -0.5502 -1.4976
H -0.7020 -1.4942 1.3708
H 1.3863 1.7575 -0.9536
H -1.0178 -2.4892 -0.0556
N -1.8995 0.8429 -0.1003
C 0.1390 1.1234 1.2672

Structure: NC(=O)[C@@]12CCCC[C@H]1N2

37
C17H19P
C -0.0839 -3.9030 -2.9753
H -2.6393 -5.5992 -4.1707
H 2.1600 4.1511 3.8903
H -2.7430 1.5508 1.2511
H -2.1663 -0.4434 0.1593
C -0.7138 1.0109 0.8198
C -0.0418 3.3680 2.1876
H 0.7461 -0.7076 -0.7275
H 3.7775 5.0690 1.2458
C 2.7814 4.6463 1.1146
H 2.6784 2.4820 4.1969
H -0.9261 -5.9617 -4.3818
C -0.2994 -0.9798 -0.6334
C -1.3370 -4.4965 -2.8652
C 2.8666 3.3731 3.6003
C 0.6253 1.3909 0.9924
C -1.9454 -2.7889 -1.2518
C 0.2370 -2.7688 -2.2370
C -1.3715 3.0010 2.0413
H -1.7996 -6.5909 -2.9865
H 2.0534 5.3021 1.5933
H 1.4195 0.7650 0.6065
H -3.2403 -4.3667 -1.8802
H 2.5688 4.5996 0.0476
P 2.7586 2.9461 1.8153
H -2.1535 3.6250 2.4516
C -1.1116 -0.1991 0.0975
H 0.6518 -4.3305 -3.6443
C 0.9741 2.5577 1.6646
H -2.6827 -2.3790 -0.5754
C -1.6932 -5.7290 -3.6460
H 0.2040 4.2819 2.7126
C -0.6863 -2.1843 -1.3681
C -1.7034 1.8309 1.3649
H 1.2189 -2.3241 -2.3385
C -2.2603 -3.9186 -1.9876
H 3.8772 3.7197 3.8159

Structure: Cc1ccc(/C=C/c2cccc(P(C)C)c2)cc1

32
C10H13F3N4O2
H -2.1502 1.1910 -0.4434
N 0.1551 -3.6865 -3.2090
H -2.3699 -0.3444 1.5892
H 0.8428 0.3215 3.1553
N -0.3579 -2.1817 -1.5442
N -0.6334 -3.2310 -0.7239
F -1.3794 3.5676 0.2383
H 0.4823 -3.9224 -4.1251
H 3.0693 1.8830 1.7642
C -0.6998 0.9368 1.0970
F -1.3212 3.0775 -1.8597
H -1.1070 1.6926 1.7755
C -0.9707 -1.3856 0.3519
O 0.7092 0.9282 1.1788
C -0.5627 -1.0052 -0.8948
F 0.4916 3.0729 -0.7039
C -0.8026 2.7592 -0.6638
C 1.2063 1.1141 2.4935
H 0.6856 0.6246 -1.4271
C -1.0675 1.3038 -0.3457
H 3.0600 0.1378 2.0392
H -0.7974 0.5323 -2.3612
C -1.2900 -0.4344 1.4507
C -0.3773 0.3908 -1.3686
C 2.7127 1.0946 2.4236
H -0.0706 -4.3885 -2.5269
N -1.0008 -2.7492 0.4194
H 0.8434 2.0710 2.8845
H -0.8755 -0.7875 2.3941
C 0.0869 -2.3862 -2.8832
O 0.3506 -1.4436 -3.5885
H 3.1380 1.2472 3.4141

Structure: CCO[C@@H]1Cc2nnn(C(N)=O)c2C[C@@H]1C(F)(F)F